**Bonds broken and formed, calculated (gas phase, 298.15 K, bond dissociation enthalpies in kcal/mol, ±0.5 kcal/mol)**

O=C1CC(S)CN1F + F → FF + O=C1CC(S)CN1; broken F-N in O=C1CC(S)CN1F 70.1, F-H in F 136.3; formed F-F in FF 38.3, N-H in O=C1CC(S)CN1 108.4; ΔH 206.4 - 146.7 = 59.7 kcal/mol